Reaction enthalpies from bond strengths (calculated, gas phase, 298.15 K, bond dissociation enthalpies in kcal/mol, from a machine-learned potential, ±0.4 kcal/mol)

CCC(C)N=O + [H][H] (hydrogen) -> C (methane) + CCCN=O: ΔH -9.4 kcal/mol
  broken: C-C in CCC(C)N=O 60.2, H-H in [H][H] (hydrogen) 104.1
  formed: C-H in C (methane) 104.7, C-H in CCCN=O 69.0

CCCCN=O + N (ammonia) -> NCCN=O + CC (ethane): ΔH 9.2 kcal/mol
  broken: C-C in CCCCN=O 87.6, N-H in N (ammonia) 107.2
  formed: C-N in NCCN=O 84.6, C-H in CC (ethane) 101.0

COCC(C)N=O + S (hydrogen sulfide) -> COCC(S)N=O + C (methane): ΔH 2.6 kcal/mol
  broken: C-C in COCC(C)N=O 60.9, S-H in S (hydrogen sulfide) 90.9
  formed: C-S in COCC(S)N=O 44.5, C-H in C (methane) 104.7

COCC(N=O)B(O)O + OO (hydrogen peroxide) -> O=NC(CO)B(O)O + COO (methyl hydroperoxide): ΔH -3.3 kcal/mol
  broken: C-O in COCC(N=O)B(O)O 85.8, O-O in OO (hydrogen peroxide) 50.1
  formed: C-O in O=NC(CO)B(O)O 95.1, O-O in COO (methyl hydroperoxide) 44.1